## Vibrations (calculated, gas phase, harmonic)

### COc1ccc(CO[SiH2]N)cc1, C8H13NO2Si

Frequencies (harmonic, cm-1): 32, 47, 63, 88, 132, 160, 217, 238, 265, 279, 321, 335, 392, 423, 442, 473, 525, 561, 596, 645, 720, 753, 770, 821, 830, 841, 862, 881, 926, 940, 956, 956, 978, 1002, 1031, 1081, 1110, 1130, 1183, 1195, 1212, 1244, 1272, 1294, 1334, 1353, 1401, 1455, 1480, 1507, 1516, 1518, 1556, 1594, 1629, 1663, 2238, 2294, 3022, 3026, 3091, 3092, 3160, 3175, 3179, 3206, 3220, 3574, 3670
Zero-point energy: 527.4 kJ/mol
Entropy at 298.15 K (vibrations below 60 cm^-1 counted as 60): 473.5 J/(mol K)
Rotational constants (GHz): 1.678, 0.437, 0.410

### C[S@](=O)C(=O)CCC(=O)CCl, C6H9ClO3S

Frequencies (harmonic, cm-1): 27, 36, 50, 64, 105, 134, 184, 207, 227, 242, 306, 322, 371, 402, 444, 470, 516, 603, 682, 693, 741, 810, 868, 927, 958, 980, 986, 1005, 1056, 1122, 1145, 1193, 1213, 1252, 1288, 1329, 1379, 1405, 1443, 1451, 1457, 1460, 1471, 1768, 1783, 3049, 3058, 3062, 3084, 3102, 3114, 3162, 3165, 3169
Zero-point energy: 386.0 kJ/mol
Entropy at 298.15 K (vibrations below 60 cm^-1 counted as 60): 480.4 J/(mol K)
Rotational constants (GHz): 2.154, 0.352, 0.341

### CCOS(=O)(=O)OC, C3H8O4S

Frequencies (harmonic, cm-1): 64, 78, 109, 157, 211, 260, 283, 325, 418, 473, 513, 578, 606, 764, 808, 840, 942, 1053, 1065, 1128, 1189, 1200, 1207, 1236, 1334, 1403, 1430, 1453, 1480, 1495, 1501, 1510, 1515, 1523, 3055, 3068, 3084, 3132, 3138, 3160, 3160, 3189
Zero-point energy: 329.8 kJ/mol
Entropy at 298.15 K (vibrations below 60 cm^-1 counted as 60): 394.7 J/(mol K)
Rotational constants (GHz): 3.041, 1.391, 1.209

### COC[C@@H]1C=C[C@H](C(C)C)C=C1, C11H18O

Frequencies (harmonic, cm-1): 26, 61, 86, 97, 136, 180, 217, 229, 236, 248, 288, 312, 343, 364, 437, 454, 518, 563, 583, 637, 732, 751, 844, 851, 898, 932, 945, 970, 978, 1001, 1004, 1005, 1032, 1037, 1110, 1111, 1124, 1160, 1172, 1187, 1190, 1210, 1223, 1231, 1256, 1285, 1310, 1326, 1369, 1373, 1395, 1405, 1413, 1421, 1426, 1450, 1480, 1493, 1498, 1500, 1510, 1512, 1517, 1525, 1685, 1732, 2968, 2980, 2994, 2999, 3014, 3016, 3029, 3032, 3049, 3103, 3105, 3109, 3114, 3139, 3143, 3144, 3170, 3184
Zero-point energy: 705.1 kJ/mol
Entropy at 298.15 K (vibrations below 60 cm^-1 counted as 60): 471.0 J/(mol K)
Rotational constants (GHz): 1.850, 0.480, 0.458

### NCc1cccc(NC(=O)C[N+](=O)[O-])c1, C9H11N3O3

Frequencies (harmonic, cm-1): 23, 38, 50, 60, 80, 100, 155, 196, 230, 259, 272, 333, 367, 426, 448, 453, 498, 540, 593, 606, 623, 694, 703, 711, 756, 800, 831, 855, 903, 915, 927, 953, 988, 1000, 1005, 1015, 1032, 1073, 1119, 1178, 1185, 1192, 1215, 1266, 1271, 1318, 1328, 1344, 1352, 1408, 1425, 1461, 1467, 1511, 1530, 1593, 1619, 1646, 1659, 1666, 1760, 2997, 3055, 3105, 3176, 3180, 3198, 3207, 3257, 3506, 3562, 3597
Zero-point energy: 537.5 kJ/mol
Entropy at 298.15 K (vibrations below 60 cm^-1 counted as 60): 503.2 J/(mol K)
Rotational constants (GHz): 1.011, 0.317, 0.249

### C=C([SiH3])/C=C/C(C)C, C7H14Si

Frequencies (harmonic, cm-1): 39, 86, 103, 146, 167, 223, 228, 263, 315, 322, 350, 453, 458, 500, 650, 684, 685, 733, 868, 869, 932, 941, 943, 958, 965, 973, 974, 989, 1008, 1134, 1161, 1207, 1278, 1291, 1330, 1346, 1369, 1400, 1419, 1445, 1494, 1496, 1508, 1516, 1622, 1692, 2245, 2247, 2259, 3029, 3030, 3035, 3101, 3105, 3108, 3117, 3118, 3120, 3122, 3217
Zero-point energy: 486.8 kJ/mol
Entropy at 298.15 K (vibrations below 60 cm^-1 counted as 60): 424.4 J/(mol K)
Rotational constants (GHz): 2.968, 0.742, 0.685